Deprotonation enthalpies (computed, isolated molecules, 298.15 K, ±2 kJ/mol)

COC(=O)c1cc(NC(C)=O)on1:

ion formed	atom	deprotonation enthalpy (kJ/mol)
COC(=O)c1cc([N-]C(C)=O)on1	N	1389.1
[CH2-]C(=O)Nc1cc(C(=O)OC)no1	C	1490.1

CN(C)C1(CN)CCC1:

ion formed	atom	deprotonation enthalpy (kJ/mol)
CN(C)C1(C[NH-])CCC1	N	1641.2

CSc1ccc(C#CC2(C(N)=O)CCC2(Cl)C=CS(C)(=O)=O)cc1:

ion formed	atom	deprotonation enthalpy (kJ/mol)
CSc1ccc(C#CC2(C([NH-])=O)CCC2(Cl)C=CS(C)(=O)=O)cc1	N	1428.1
[CH2-]S(=O)(=O)C=CC1(Cl)CCC1(C#Cc1ccc(SC)cc1)C(N)=O	C	1488.0

C#Cc1ccc(CC)cc1:

ion formed	atom	deprotonation enthalpy (kJ/mol)
[C-]#Cc1ccc(CC)cc1	C	1556.7